# Reaction enthalpies from bond strengths, computed (gas phase, 298.15 K, bond dissociation enthalpies in kJ/mol, ±1.9 kJ/mol)

CC(C)C(C)N=O + hydrogen chloride (Cl) -> CC(C)C(CCl)N=O + hydrogen ([H][H]); broken C-H in CC(C)C(C)N=O 415.6, Cl-H in hydrogen chloride (Cl) 431.1; formed C-Cl in CC(C)C(CCl)N=O 336.3, H-H in hydrogen ([H][H]) 435.4; ΔH 846.7 - 771.7 = 75.0 kJ/mol